Bond strengths (calculated, gas phase, 298.15 K, some bonds left out, from a machine-learned potential, ±0.5 kcal/mol):

CSc1nc(O)co1

bond: radicals formed; bond dissociation enthalpy (kcal/mol)
C-S: [CH3] + Oc1coc([S])n1; 64.9
C-S: C[S] + Oc1co[c]n1; 94.0
C-O: CSc1n[c]co1 + [OH]; 117.5
C-H: [CH2]Sc1nc(O)co1 + [H]; 96.0
O-H: CSc1nc([O])co1 + [H]; 80.0
C-H: CSc1nc(O)[c]o1 + [H]; 119.1

CSc1nc(S)co1

C-S: [CH3] + [S]c1nc(S)co1; 67.6
C-S: C[S] + Sc1co[c]n1; 94.1
C-S: CSc1n[c]co1 + [SH]; 93.4
S-H: CSc1nc([S])co1 + [H]; 77.9
C-H: CSc1nc(S)[c]o1 + [H]; 121.3